# Conformers, calculated (gas phase, atoms numbered as in the SMILES, hydrogens last, ±0.4 kJ/mol)

## CN(C)COC(=O)NCCN

conformer: shape | relative energy (kJ/mol)
1: C1-N2-C4-O5 62°; N2-C4-O5-C6 100°; C4-O5-C6-O7 5°; O5-C6-N8-C9 -172°; C6-N8-C9-C10 82° | 0.0
2: C1-N2-C4-O5 65°; N2-C4-O5-C6 -174°; C4-O5-C6-O7 0°; O5-C6-N8-C9 -179°; C6-N8-C9-C10 82° | 0.3
3: C1-N2-C4-O5 65°; N2-C4-O5-C6 -172°; C4-O5-C6-O7 0°; O5-C6-N8-C9 -171°; C6-N8-C9-C10 80° | 3.8
4: C1-N2-C4-O5 -64°; N2-C4-O5-C6 -179°; C4-O5-C6-O7 1°; O5-C6-N8-C9 -15°; C6-N8-C9-C10 -102° | 5.5
5: C1-N2-C4-O5 -64°; N2-C4-O5-C6 179°; C4-O5-C6-O7 1°; O5-C6-N8-C9 6°; C6-N8-C9-C10 76° | 6.4

## C=C(C)/C=C(/CO)C1CC1

1: C1-C2-C4-C5 -43°; C4-C5-C6-O7 106°; C5-C6-O7-H19 -50°; C4-C5-C8-C9 -166° | 0.0
2: C1-C2-C4-C5 -179°; C4-C5-C6-O7 -112°; C5-C6-O7-H19 59°; C4-C5-C8-C9 176° | 2.6
3: C1-C2-C4-C5 43°; C4-C5-C6-O7 115°; C5-C6-O7-H19 -58°; C4-C5-C8-C9 115° | 5.7
4: C1-C2-C4-C5 180°; C4-C5-C6-O7 114°; C5-C6-O7-H19 176°; C4-C5-C8-C9 -109° | 7.7
5: C1-C2-C4-C5 44°; C4-C5-C6-O7 119°; C5-C6-O7-H19 166°; C4-C5-C8-C9 115° | 10.1

## C=C(C)/C=C(\CO)C1CC1

1: C1-C2-C4-C5 49°; C4-C5-C6-O7 127°; C5-C6-O7-H19 -66°; C4-C5-C8-C9 22° | 0.0
2: C1-C2-C4-C5 48°; C4-C5-C6-O7 134°; C5-C6-O7-H19 178°; C4-C5-C8-C9 95° | 2.6
3: C1-C2-C4-C5 46°; C4-C5-C6-O7 142°; C5-C6-O7-H19 -54°; C4-C5-C8-C9 -4° | 2.7

## Cc1cnc(C2CC2)nc1

conformer: shape; relative energy (kJ/mol)
1: N4-C5-C6-C7 -34°; 0.0
2: N4-C5-C6-C7 -126°; 20.1